**Geometry (computed, isolated molecules, Å, at the energy minimum)**

23
C8H9N3O3
C 0.1198 0.0910 1.7296
C -0.3233 -0.4645 0.3712
H 0.7891 -2.8394 0.5235
O -3.4231 4.2330 -2.0539
H 0.4145 -1.2276 -1.4827
H 3.5325 -1.5580 0.6690
H -0.7462 0.2370 2.3751
H 1.5399 -0.1441 -0.6818
N -2.9760 2.2783 -2.8194
H -0.9827 -1.3171 0.5576
O 2.2728 -0.6283 1.8492
H 2.0350 -2.7399 -0.6999
C 0.8336 -0.9588 -0.5133
H 0.6358 1.0437 1.6076
C -1.1019 0.5630 -0.3151
N -3.5576 3.3432 -3.1230
C -1.7146 1.4452 -0.8656
C 2.5805 -1.8141 1.1364
C -2.4473 2.4450 -1.5458
O 0.9555 -0.8054 2.4347
H 2.7433 -2.6391 1.8320
N -2.7152 3.6313 -1.0735
C 1.5359 -2.1747 0.0883

Structure: C(#C[C@H]1CCCOOC1)c1nnon1

31
C14H14O2S
C -0.5632 1.9966 -1.6455
H -0.5594 5.1398 -2.1378
C 0.2609 -0.8197 1.0442
C -0.1356 4.1475 -2.2490
H -2.1520 -4.7196 3.7098
C -1.0933 -2.8690 1.0761
C 1.4565 1.1686 -0.2899
H 2.6346 -0.2025 -1.4736
H 0.2802 4.0024 -3.2433
C -0.3254 -1.9192 3.1588
H 0.2193 -1.1500 3.6873
S 1.1819 3.8724 -0.9989
H 2.6083 1.4624 -2.0820
H -0.9036 -2.9673 4.9327
C 2.0063 0.6736 -1.6312
H 0.2355 -0.4553 -2.1269
C -1.6592 -3.9264 3.1663
H -2.2697 -4.6500 1.2393
C 0.8171 0.0755 0.4503
C -0.3878 -1.8745 1.7619
C 0.4285 2.2926 -0.5125
C 0.8557 0.3401 -2.5562
C -0.9578 -2.9409 3.8538
H -1.1419 -2.8342 -0.0028
H 1.2078 0.0146 -3.5314
O -1.1541 3.2075 -1.9860
H -1.3590 1.3236 -1.3152
H -0.1409 2.4447 0.4027
H 2.2725 1.5591 0.3206
C -1.7251 -3.8874 1.7774
O 0.0632 1.4951 -2.7989

Structure: C(#C[C@H]1CCO[C@@H]2OCS[C@@H]21)c1ccccc1

31
C16H14S
S -5.1107 -2.2737 1.6674
C 4.1470 1.6217 -2.0727
C -0.3311 -0.8696 0.3390
C 2.7742 3.5387 -2.5934
C -2.4483 -2.0152 1.4904
H 4.0905 -0.8174 -0.9087
H -4.7666 -1.3171 3.8560
C 3.1367 -0.3068 -0.8870
C -3.6816 -1.9582 0.5841
H -3.0183 -0.2553 2.5778
C -1.2778 -1.4106 0.8629
C -2.8680 -1.3154 2.7859
C 0.7947 -0.2366 -0.2746
C 1.7877 1.6521 -1.4382
C 3.0379 0.9828 -1.4676
H -2.1047 -1.4079 3.5574
H -2.2350 -3.0630 1.7182
C 4.0192 2.8710 -2.6235
H -3.6467 -2.7094 -0.2005
H 5.0984 1.1064 -2.0933
H 4.8719 3.3504 -3.0831
H 2.6847 4.5236 -3.0294
C 0.6779 1.0180 -0.8335
H -0.2754 1.5289 -0.8111
H -4.0055 -2.9085 3.7161
C 1.6840 2.9428 -2.0147
C 2.0507 -0.9024 -0.3073
H -3.7660 -0.9724 0.1305
H 2.1306 -1.8851 0.1345
C -4.1788 -1.9617 3.2079
H 0.7285 3.4498 -1.9897

Structure: C(#C[C@H]1CCSC1)c1ccc2ccccc2c1